Acidities of CC(C)(C)C(N)=O (calculated, isolated molecules, 298.15 K, from a machine-learned potential, ±1.8 kJ/mol)

{"ion_formed": "CC(C)(C)C([NH-])=O", "atom": "N", "deprotonation_enthalpy_kj_per_mol": 1504}